Isomers of C13H18BrClFN3O2S2, calculated (gas phase, 298.15 K, ±0.014 eV)

isomer,ΔH relative to the lowest isomer listed (eV)
COC(=O)[C@@H]1[C@@H]2CN[C@@H](SCS)[C@@H](Br)[C@@]2(N)[C@H](Cl)C[C@]1(F)C#N,0.000
COC(=O)[C@@H]1[C@H]2CN[C@@H](SCS)[C@H](Br)[C@]2(N)[C@@H](Cl)C[C@@]1(F)C#N,0.169
COC(=O)[C@@H]1[C@@H]2CN[C@H](SCS)[C@@H](Br)[C@]2(N)[C@@H](Cl)C[C@@]1(F)C#N,0.410
COC(=O)[C@@H]1[C@@H]2CN[C@H](SCS)[C@@H](Br)[C@@]2(N)[C@@H](Cl)C[C@@]1(F)C#N,0.546